Geometry and vibrations of C=C[C@]1(C(=O)OC)CCCCC[C@H](NO)S1, C11H19NO3S, calculated (isolated molecules, Å, at the energy minimum)

Harmonic vibrations (cm^-1): 37, 51, 67, 70, 104, 144, 150, 160, 168, 181, 222, 232, 248, 251, 268, 290, 327, 348, 352, 366, 399, 423, 431, 473, 502, 536, 560, 670, 722, 732, 765, 771, 802, 871, 893, 899, 924, 941, 951, 962, 1012, 1013, 1022, 1046, 1058, 1077, 1099, 1112, 1130, 1150, 1176, 1186, 1200, 1220, 1236, 1243, 1279, 1290, 1306, 1324, 1330, 1342, 1362, 1371, 1387, 1400, 1404, 1412, 1450, 1477, 1478, 1485, 1487, 1492, 1496, 1502, 1506, 1509, 1688, 1786, 3016, 3020, 3029, 3033, 3043, 3065, 3074, 3076, 3079, 3089, 3098, 3111, 3149, 3154, 3174, 3179, 3246, 3481, 3834
Zero-point energy: 782 kJ/mol
Entropy at 298.15 K (vibrations below 60 cm^-1 counted as 60): 554.6 J/(mol K)
Rotational constants (GHz): 0.535, 0.478, 0.325

35
C11H19NO3S
H 1.50 -3.10 0.66
H 2.16 -0.54 1.26
C 0.39 -0.10 2.37
C 0.54 -2.61 0.62
H -0.43 -4.21 1.57
O 2.08 -2.27 -1.60
C 1.53 -1.28 -1.19
H -1.73 -0.27 1.96
C -1.03 0.47 2.35
H -2.03 2.71 -0.16
H 0.38 -1.08 2.86
H 1.22 0.75 0.57
H 3.55 -0.38 -2.62
S -1.09 -0.84 -0.64
H -2.84 1.22 0.31
H 1.01 0.55 3.00
H -1.12 0.60 -2.82
H -0.02 1.30 -0.85
C 1.13 -0.22 1.04
C -1.20 1.79 1.59
H 2.57 0.98 -3.22
H 2.15 -0.70 -3.66
H -1.31 0.62 3.40
O 1.70 -0.07 -1.74
C -1.06 0.97 -0.84
C 0.58 -1.23 0.01
N -1.66 1.17 -2.17
H -0.23 2.29 1.49
H -1.52 -2.79 1.10
C -0.53 -3.23 1.12
H -1.82 2.46 2.19
O -1.35 2.52 -2.56
C -1.86 1.70 0.22
C 2.55 -0.05 -2.89
H -2.22 2.88 -2.76